Conformers (computed, isolated molecules, atoms numbered as in the SMILES, hydrogens last, ±0.1 kcal/mol)

NCc1ccc(CCl)s1

conformer	shape	energy above the lowest (kcal/mol)
1	H10-N1-C2-C3 54°; N1-C2-C3-C4 -104°; C5-C6-C7-Cl8 102°	0.00
2	H10-N1-C2-C3 -62°; N1-C2-C3-C4 -100°; C5-C6-C7-Cl8 -105°	0.09
3	H10-N1-C2-C3 175°; N1-C2-C3-C4 -26°; C5-C6-C7-Cl8 101°	0.58
4	H10-N1-C2-C3 174°; N1-C2-C3-C4 -26°; C5-C6-C7-Cl8 -103°	0.64

NCc1ccc(OC(F)(F)F)s1

conformer	shape	energy above the lowest (kcal/mol)
1	H13-N1-C2-C3 -174°; N1-C2-C3-C4 -142°; C5-C6-O7-C8 -90°; C6-O7-C8-F9 -59°	0.00
2	H13-N1-C2-C3 53°; N1-C2-C3-C4 -107°; C5-C6-O7-C8 -84°; C6-O7-C8-F9 -58°	0.44
3	H13-N1-C2-C3 52°; N1-C2-C3-C4 -105°; C5-C6-O7-C8 4°; C6-O7-C8-F9 -61°	1.53
4	H13-N1-C2-C3 -68°; N1-C2-C3-C4 -22°; C5-C6-O7-C8 -14°; C6-O7-C8-F9 -176°	2.10

Nc1ccc(-c2ccc(-c3cccs3)s2)cc1

conformer	shape	energy above the lowest (kcal/mol)
1	H18-N1-C2-C3 -156°; C4-C5-C6-C7 -26°; C8-C9-C10-C11 167°	0.00
2	H18-N1-C2-C3 -27°; C4-C5-C6-C7 27°; C8-C9-C10-C11 -158°	0.01
3	H18-N1-C2-C3 156°; C4-C5-C6-C7 -153°; C8-C9-C10-C11 -28°	0.44

Nc1ccc(-c2ccc(C3CC3)s2)cc1

conformer	shape	energy above the lowest (kcal/mol)
1	H16-N1-C2-C3 -156°; C4-C5-C6-C7 -28°; C8-C9-C10-C11 -32°	0.00
2	H16-N1-C2-C3 27°; C4-C5-C6-C7 153°; C8-C9-C10-C11 26°	0.46

Nc1ccc(-c2ccc(C3CCC3)s2)cc1

conformer	shape	energy above the lowest (kcal/mol)
1	H17-N1-C2-C3 -27°; C4-C5-C6-C7 -155°; C8-C9-C10-C11 -134°	0.00
2	H17-N1-C2-C3 155°; C4-C5-C6-C7 -156°; C8-C9-C10-C11 -12°	0.47
3	H17-N1-C2-C3 26°; C4-C5-C6-C7 -152°; C8-C9-C10-C11 59°	0.69
4	H17-N1-C2-C3 27°; C4-C5-C6-C7 150°; C8-C9-C10-C11 -93°	1.42
5	H17-N1-C2-C3 157°; C4-C5-C6-C7 -27°; C8-C9-C10-C11 3°	1.43

Nc1ccc(-c2ccc(CCO)s2)cc1

conformer	shape	energy above the lowest (kcal/mol)
1	H16-N1-C2-C3 -156°; C4-C5-C6-C7 -29°; C8-C9-C10-C11 -99°; C9-C10-C11-O12 60°; C10-C11-O12-H26 -53°	0.00
2	H16-N1-C2-C3 26°; C4-C5-C6-C7 -152°; C8-C9-C10-C11 -91°; C9-C10-C11-O12 -65°; C10-C11-O12-H26 60°	0.50
3	H16-N1-C2-C3 158°; C4-C5-C6-C7 -26°; C8-C9-C10-C11 100°; C9-C10-C11-O12 -178°; C10-C11-O12-H26 -67°	1.77
4	H16-N1-C2-C3 157°; C4-C5-C6-C7 152°; C8-C9-C10-C11 -102°; C9-C10-C11-O12 -179°; C10-C11-O12-H26 -66°	1.79
5	H16-N1-C2-C3 -157°; C4-C5-C6-C7 -151°; C8-C9-C10-C11 -73°; C9-C10-C11-O12 69°; C10-C11-O12-H26 -169°	2.26